# Bond lengths and angles, computed (gas phase, atoms numbered as in the SMILES, hydrogens last)

## CN(C)c1cc(CF)n[nH]1

bond: length (Å)
C1-N2: 1.456
N2-C3: 1.451
N2-C4: 1.389
C4:C5: 1.381
C5:C6: 1.413
C6-C7: 1.484
C7-F8: 1.393
C6:N9: 1.325
N9:N10: 1.353
N10:C4: 1.357

angle: value (degrees)
C1-N2-C3: 112.6
C1-N2-C4: 114.9
C3-N2-C4: 112.9
N2-C4-C5: 131.7
N2-C4-N10: 122.2
C5-C4-N10: 106.1
C4-C5-C6: 104.5
C5-C6-C7: 128.3
C5-C6-N9: 112.1
C7-C6-N9: 119.6
C6-C7-F8: 110.5
C6-N9-N10: 104.2
N9-N10-C4: 113.1

## CN(C)c1cc(N)n[nH]1

bond: length (Å)
C1-N2: 1.451
N2-C3: 1.450
N2-C4: 1.386
C4:C5: 1.383
C5:C6: 1.415
C6-N7: 1.394
C6:N8: 1.320
N8:N9: 1.369
N9:C4: 1.352

angle: value (degrees)
C1-N2-C3: 113.8
C1-N2-C4: 115.6
C3-N2-C4: 113.8
N2-C4-C5: 130.8
N2-C4-N9: 122.6
C5-C4-N9: 106.5
C4-C5-C6: 104.2
C5-C6-N7: 126.6
C5-C6-N8: 112.7
N7-C6-N8: 120.6
C6-N8-N9: 103.8
N8-N9-C4: 112.8